# Enthalpies of homolysis (calculated, isolated molecules, 298.15 K, some bonds left out, ±0.6 kcal/mol)

## CC1CCC(S)CC1F

{"bond": "C-C", "radicals_formed": "methyl radical ([CH3]) + FC1[CH]CCC(S)C1", "enthalpy_of_homolysis_kcal_per_mol": 90.1}
{"bond": "C-S", "radicals_formed": "CC1CC[CH]CC1F + sulfanyl radical ([SH])", "enthalpy_of_homolysis_kcal_per_mol": 74.3}
{"bond": "C-F", "radicals_formed": "CC1[CH]CC(S)CC1 + fluorine atom ([F])", "enthalpy_of_homolysis_kcal_per_mol": 114.8}
{"bond": "C-H", "radicals_formed": "[CH2]C1CCC(S)CC1F + hydrogen atom ([H])", "enthalpy_of_homolysis_kcal_per_mol": 102.3}
{"bond": "C-H", "radicals_formed": "C[C]1CCC(S)CC1F + hydrogen atom ([H])", "enthalpy_of_homolysis_kcal_per_mol": 97.6}
{"bond": "C-H", "radicals_formed": "CC1[CH]CC(S)CC1F + hydrogen atom ([H])", "enthalpy_of_homolysis_kcal_per_mol": 99.2}
{"bond": "C-H", "radicals_formed": "CC1C[CH]C(S)CC1F + hydrogen atom ([H])", "enthalpy_of_homolysis_kcal_per_mol": 99.6}
{"bond": "C-H", "radicals_formed": "CC1CC[C](S)CC1F + hydrogen atom ([H])", "enthalpy_of_homolysis_kcal_per_mol": 93.0}
{"bond": "S-H", "radicals_formed": "CC1CCC([S])CC1F + hydrogen atom ([H])", "enthalpy_of_homolysis_kcal_per_mol": 87.6}
{"bond": "C-H", "radicals_formed": "CC1CCC(S)[CH]C1F + hydrogen atom ([H])", "enthalpy_of_homolysis_kcal_per_mol": 100.5}
{"bond": "C-H", "radicals_formed": "CC1CCC(S)C[C]1F + hydrogen atom ([H])", "enthalpy_of_homolysis_kcal_per_mol": 98.7}

## CCC1CC(Br)CCC1C(C)(C)C

{"bond": "C-C", "radicals_formed": "methyl radical ([CH3]) + [CH2]C1CC(Br)CCC1C(C)(C)C", "enthalpy_of_homolysis_kcal_per_mol": 87.7}
{"bond": "C-C", "radicals_formed": "ethyl radical ([CH2]C) + CC(C)(C)C1[CH]CC(Br)CC1", "enthalpy_of_homolysis_kcal_per_mol": 82.6}
{"bond": "C-C", "radicals_formed": "CCC1[CH]CCC(Br)C1 + tert-butyl radical (C[C](C)C)", "enthalpy_of_homolysis_kcal_per_mol": 79.0}
{"bond": "C-C", "radicals_formed": "CCC1CC(Br)CCC1[C](C)C + methyl radical ([CH3])", "enthalpy_of_homolysis_kcal_per_mol": 81.1}
{"bond": "C-H", "radicals_formed": "[CH2]CC1CC(Br)CCC1C(C)(C)C + hydrogen atom ([H])", "enthalpy_of_homolysis_kcal_per_mol": 101.0}
{"bond": "C-H", "radicals_formed": "C[CH]C1CC(Br)CCC1C(C)(C)C + hydrogen atom ([H])", "enthalpy_of_homolysis_kcal_per_mol": 96.5}
{"bond": "C-H", "radicals_formed": "CC[C]1CC(Br)CCC1C(C)(C)C + hydrogen atom ([H])", "enthalpy_of_homolysis_kcal_per_mol": 96.4}
{"bond": "C-H", "radicals_formed": "CCC1[CH]C(Br)CCC1C(C)(C)C + hydrogen atom ([H])", "enthalpy_of_homolysis_kcal_per_mol": 95.6}
{"bond": "C-H", "radicals_formed": "CCC1C[C](Br)CCC1C(C)(C)C + hydrogen atom ([H])", "enthalpy_of_homolysis_kcal_per_mol": 97.3}
{"bond": "C-H", "radicals_formed": "CCC1CC(Br)C[CH]C1C(C)(C)C + hydrogen atom ([H])", "enthalpy_of_homolysis_kcal_per_mol": 98.0}
{"bond": "C-H", "radicals_formed": "CCC1CC(Br)CC[C]1C(C)(C)C + hydrogen atom ([H])", "enthalpy_of_homolysis_kcal_per_mol": 94.4}
{"bond": "C-H", "radicals_formed": "[CH2]C(C)(C)C1CCC(Br)CC1CC + hydrogen atom ([H])", "enthalpy_of_homolysis_kcal_per_mol": 100.6}

## CCC1CC(C(=O)O)CCC1Cl

{"bond": "C-C", "radicals_formed": "methyl radical ([CH3]) + [CH2]C1CC(C(=O)O)CCC1Cl", "enthalpy_of_homolysis_kcal_per_mol": 89.7}
{"bond": "C-C", "radicals_formed": "ethyl radical ([CH2]C) + O=C(O)C1C[CH]C(Cl)CC1", "enthalpy_of_homolysis_kcal_per_mol": 87.1}
{"bond": "C-C", "radicals_formed": "CCC1C[CH]CCC1Cl + O=[C]O", "enthalpy_of_homolysis_kcal_per_mol": 91.5}
{"bond": "C-O", "radicals_formed": "CCC1CC([C]=O)CCC1Cl + hydroxyl radical ([OH])", "enthalpy_of_homolysis_kcal_per_mol": 109.2}
{"bond": "C-Cl", "radicals_formed": "CCC1[CH]CCC(C(=O)O)C1 + chlorine atom ([Cl])", "enthalpy_of_homolysis_kcal_per_mol": 86.0}
{"bond": "C-H", "radicals_formed": "[CH2]CC1CC(C(=O)O)CCC1Cl + hydrogen atom ([H])", "enthalpy_of_homolysis_kcal_per_mol": 101.2}
{"bond": "C-H", "radicals_formed": "C[CH]C1CC(C(=O)O)CCC1Cl + hydrogen atom ([H])", "enthalpy_of_homolysis_kcal_per_mol": 99.2}
{"bond": "C-H", "radicals_formed": "CC[C]1CC(C(=O)O)CCC1Cl + hydrogen atom ([H])", "enthalpy_of_homolysis_kcal_per_mol": 95.4}
{"bond": "C-H", "radicals_formed": "CCC1[CH]C(C(=O)O)CCC1Cl + hydrogen atom ([H])", "enthalpy_of_homolysis_kcal_per_mol": 100.3}
{"bond": "C-H", "radicals_formed": "CCC1C[C](C(=O)O)CCC1Cl + hydrogen atom ([H])", "enthalpy_of_homolysis_kcal_per_mol": 90.8}
{"bond": "O-H", "radicals_formed": "CCC1CC(C([O])=O)CCC1Cl + hydrogen atom ([H])", "enthalpy_of_homolysis_kcal_per_mol": 108.6}
{"bond": "C-H", "radicals_formed": "CCC1CC(C(=O)O)[CH]CC1Cl + hydrogen atom ([H])", "enthalpy_of_homolysis_kcal_per_mol": 100.2}
{"bond": "C-H", "radicals_formed": "CCC1CC(C(=O)O)C[CH]C1Cl + hydrogen atom ([H])", "enthalpy_of_homolysis_kcal_per_mol": 98.4}
{"bond": "C-H", "radicals_formed": "CCC1CC(C(=O)O)CC[C]1Cl + hydrogen atom ([H])", "enthalpy_of_homolysis_kcal_per_mol": 97.3}

## CCC1CC(C(N)=O)CCC1OC

{"bond": "C-C", "radicals_formed": "methyl radical ([CH3]) + [CH2]C1CC(C(N)=O)CCC1OC", "enthalpy_of_homolysis_kcal_per_mol": 89.1}
{"bond": "C-C", "radicals_formed": "ethyl radical ([CH2]C) + COC1[CH]CC(C(N)=O)CC1", "enthalpy_of_homolysis_kcal_per_mol": 88.1}
{"bond": "C-C", "radicals_formed": "CCC1C[CH]CCC1OC + N[C]=O", "enthalpy_of_homolysis_kcal_per_mol": 86.2}
{"bond": "C-N", "radicals_formed": "CCC1CC([C]=O)CCC1OC + amino radical ([NH2])", "enthalpy_of_homolysis_kcal_per_mol": 97.9}
{"bond": "C-O", "radicals_formed": "CCC1[CH]CCC(C(N)=O)C1 + methoxy radical (C[O])", "enthalpy_of_homolysis_kcal_per_mol": 86.6}
{"bond": "C-O", "radicals_formed": "CCC1CC(C(N)=O)CCC1[O] + methyl radical ([CH3])", "enthalpy_of_homolysis_kcal_per_mol": 83.8}
{"bond": "C-H", "radicals_formed": "[CH2]CC1CC(C(N)=O)CCC1OC + hydrogen atom ([H])", "enthalpy_of_homolysis_kcal_per_mol": 101.5}
{"bond": "C-H", "radicals_formed": "C[CH]C1CC(C(N)=O)CCC1OC + hydrogen atom ([H])", "enthalpy_of_homolysis_kcal_per_mol": 99.3}
{"bond": "C-H", "radicals_formed": "CC[C]1CC(C(N)=O)CCC1OC + hydrogen atom ([H])", "enthalpy_of_homolysis_kcal_per_mol": 99.2}
{"bond": "C-H", "radicals_formed": "CCC1[CH]C(C(N)=O)CCC1OC + hydrogen atom ([H])", "enthalpy_of_homolysis_kcal_per_mol": 98.2}
{"bond": "C-H", "radicals_formed": "CCC1C[C](C(N)=O)CCC1OC + hydrogen atom ([H])", "enthalpy_of_homolysis_kcal_per_mol": 91.7}
{"bond": "N-H", "radicals_formed": "CCC1CC(C([NH])=O)CCC1OC + hydrogen atom ([H])", "enthalpy_of_homolysis_kcal_per_mol": 111.9}
{"bond": "C-H", "radicals_formed": "CCC1CC(C(N)=O)[CH]CC1OC + hydrogen atom ([H])", "enthalpy_of_homolysis_kcal_per_mol": 99.0}
{"bond": "C-H", "radicals_formed": "CCC1CC(C(N)=O)C[CH]C1OC + hydrogen atom ([H])", "enthalpy_of_homolysis_kcal_per_mol": 99.8}
{"bond": "C-H", "radicals_formed": "CCC1CC(C(N)=O)CC[C]1OC + hydrogen atom ([H])", "enthalpy_of_homolysis_kcal_per_mol": 96.5}
{"bond": "C-H", "radicals_formed": "[CH2]OC1CCC(C(N)=O)CC1CC + hydrogen atom ([H])", "enthalpy_of_homolysis_kcal_per_mol": 95.5}

## CCC1CC(C2CC2)CCC1C(F)(F)F

{"bond": "C-C", "radicals_formed": "methyl radical ([CH3]) + [CH2]C1CC(C2CC2)CCC1C(F)(F)F", "enthalpy_of_homolysis_kcal_per_mol": 89.0}
{"bond": "C-C", "radicals_formed": "ethyl radical ([CH2]C) + FC(F)(F)C1[CH]CC(C2CC2)CC1", "enthalpy_of_homolysis_kcal_per_mol": 86.0}
{"bond": "C-C", "radicals_formed": "CCC1C[CH]CCC1C(F)(F)F + [CH]1CC1", "enthalpy_of_homolysis_kcal_per_mol": 98.7}
{"bond": "C-C", "radicals_formed": "CCC1[CH]CCC(C2CC2)C1 + F[C](F)F", "enthalpy_of_homolysis_kcal_per_mol": 98.7}
{"bond": "C-F", "radicals_formed": "CCC1CC(C2CC2)CCC1[C](F)F + fluorine atom ([F])", "enthalpy_of_homolysis_kcal_per_mol": 125.8}
{"bond": "C-H", "radicals_formed": "[CH2]CC1CC(C2CC2)CCC1C(F)(F)F + hydrogen atom ([H])", "enthalpy_of_homolysis_kcal_per_mol": 101.9}
{"bond": "C-H", "radicals_formed": "C[CH]C1CC(C2CC2)CCC1C(F)(F)F + hydrogen atom ([H])", "enthalpy_of_homolysis_kcal_per_mol": 98.2}
{"bond": "C-H", "radicals_formed": "CC[C]1CC(C2CC2)CCC1C(F)(F)F + hydrogen atom ([H])", "enthalpy_of_homolysis_kcal_per_mol": 97.2}
{"bond": "C-H", "radicals_formed": "CCC1[CH]C(C2CC2)CCC1C(F)(F)F + hydrogen atom ([H])", "enthalpy_of_homolysis_kcal_per_mol": 99.0}
{"bond": "C-H", "radicals_formed": "CCC1C[C](C2CC2)CCC1C(F)(F)F + hydrogen atom ([H])", "enthalpy_of_homolysis_kcal_per_mol": 96.4}
{"bond": "C-H", "radicals_formed": "CCC1CC([C]2CC2)CCC1C(F)(F)F + hydrogen atom ([H])", "enthalpy_of_homolysis_kcal_per_mol": 106.5}
{"bond": "C-H", "radicals_formed": "CCC1CC(C2[CH]C2)CCC1C(F)(F)F + hydrogen atom ([H])", "enthalpy_of_homolysis_kcal_per_mol": 109.4}
{"bond": "C-H", "radicals_formed": "CCC1CC(C2CC2)[CH]CC1C(F)(F)F + hydrogen atom ([H])", "enthalpy_of_homolysis_kcal_per_mol": 99.8}
{"bond": "C-H", "radicals_formed": "CCC1CC(C2CC2)C[CH]C1C(F)(F)F + hydrogen atom ([H])", "enthalpy_of_homolysis_kcal_per_mol": 99.7}
{"bond": "C-H", "radicals_formed": "CCC1CC(C2CC2)CC[C]1C(F)(F)F + hydrogen atom ([H])", "enthalpy_of_homolysis_kcal_per_mol": 98.1}

## CCC1CC(Cc2ccccc2)CCC1N

{"bond": "C-C", "radicals_formed": "methyl radical ([CH3]) + [CH2]C1CC(Cc2ccccc2)CCC1N", "enthalpy_of_homolysis_kcal_per_mol": 89.7}
{"bond": "C-C", "radicals_formed": "ethyl radical ([CH2]C) + NC1[CH]CC(Cc2ccccc2)CC1", "enthalpy_of_homolysis_kcal_per_mol": 87.5}
{"bond": "C-C", "radicals_formed": "CCC1C[CH]CCC1N + benzyl radical ([CH2]c1ccccc1)", "enthalpy_of_homolysis_kcal_per_mol": 77.7}
{"bond": "C-C", "radicals_formed": "[CH2]C1CCC(N)C(CC)C1 + phenyl radical ([c]1ccccc1)", "enthalpy_of_homolysis_kcal_per_mol": 104.2}
{"bond": "C-N", "radicals_formed": "CCC1[CH]CCC(Cc2ccccc2)C1 + amino radical ([NH2])", "enthalpy_of_homolysis_kcal_per_mol": 85.9}
{"bond": "C-H", "radicals_formed": "[CH2]CC1CC(Cc2ccccc2)CCC1N + hydrogen atom ([H])", "enthalpy_of_homolysis_kcal_per_mol": 101.2}
{"bond": "C-H", "radicals_formed": "C[CH]C1CC(Cc2ccccc2)CCC1N + hydrogen atom ([H])", "enthalpy_of_homolysis_kcal_per_mol": 97.9}
{"bond": "C-H", "radicals_formed": "CC[C]1CC(Cc2ccccc2)CCC1N + hydrogen atom ([H])", "enthalpy_of_homolysis_kcal_per_mol": 98.5}
{"bond": "C-H", "radicals_formed": "CCC1[CH]C(Cc2ccccc2)CCC1N + hydrogen atom ([H])", "enthalpy_of_homolysis_kcal_per_mol": 99.2}
{"bond": "C-H", "radicals_formed": "CCC1C[C](Cc2ccccc2)CCC1N + hydrogen atom ([H])", "enthalpy_of_homolysis_kcal_per_mol": 97.7}
{"bond": "C-H", "radicals_formed": "CCC1CC([CH]c2ccccc2)CCC1N + hydrogen atom ([H])", "enthalpy_of_homolysis_kcal_per_mol": 89.9}
{"bond": "C-H", "radicals_formed": "CCC1CC(Cc2[c]cccc2)CCC1N + hydrogen atom ([H])", "enthalpy_of_homolysis_kcal_per_mol": 112.7}
{"bond": "C-H", "radicals_formed": "CCC1CC(Cc2c[c]ccc2)CCC1N + hydrogen atom ([H])", "enthalpy_of_homolysis_kcal_per_mol": 112.4}
{"bond": "C-H", "radicals_formed": "CCC1CC(Cc2cc[c]cc2)CCC1N + hydrogen atom ([H])", "enthalpy_of_homolysis_kcal_per_mol": 112.9}
{"bond": "C-H", "radicals_formed": "CCC1CC(Cc2ccccc2)[CH]CC1N + hydrogen atom ([H])", "enthalpy_of_homolysis_kcal_per_mol": 99.3}
{"bond": "C-H", "radicals_formed": "CCC1CC(Cc2ccccc2)C[CH]C1N + hydrogen atom ([H])", "enthalpy_of_homolysis_kcal_per_mol": 99.5}
{"bond": "C-H", "radicals_formed": "CCC1CC(Cc2ccccc2)CC[C]1N + hydrogen atom ([H])", "enthalpy_of_homolysis_kcal_per_mol": 91.7}
{"bond": "N-H", "radicals_formed": "CCC1CC(Cc2ccccc2)CCC1[NH] + hydrogen atom ([H])", "enthalpy_of_homolysis_kcal_per_mol": 101.2}

## CCC1CC(F)CCC1F

{"bond": "C-C", "radicals_formed": "methyl radical ([CH3]) + [CH2]C1CC(F)CCC1F", "enthalpy_of_homolysis_kcal_per_mol": 89.8}
{"bond": "C-C", "radicals_formed": "ethyl radical ([CH2]C) + FC1[CH]CC(F)CC1", "enthalpy_of_homolysis_kcal_per_mol": 89.1}
{"bond": "C-F", "radicals_formed": "CCC1C[CH]CCC1F + fluorine atom ([F])", "enthalpy_of_homolysis_kcal_per_mol": 115.7}
{"bond": "C-F", "radicals_formed": "CCC1[CH]CCC(F)C1 + fluorine atom ([F])", "enthalpy_of_homolysis_kcal_per_mol": 115.8}
{"bond": "C-H", "radicals_formed": "[CH2]CC1CC(F)CCC1F + hydrogen atom ([H])", "enthalpy_of_homolysis_kcal_per_mol": 101.2}
{"bond": "C-H", "radicals_formed": "C[CH]C1CC(F)CCC1F + hydrogen atom ([H])", "enthalpy_of_homolysis_kcal_per_mol": 99.0}
{"bond": "C-H", "radicals_formed": "CC[C]1CC(F)CCC1F + hydrogen atom ([H])", "enthalpy_of_homolysis_kcal_per_mol": 98.0}
{"bond": "C-H", "radicals_formed": "CCC1[CH]C(F)CCC1F + hydrogen atom ([H])", "enthalpy_of_homolysis_kcal_per_mol": 100.8}
{"bond": "C-H", "radicals_formed": "CCC1C[C](F)CCC1F + hydrogen atom ([H])", "enthalpy_of_homolysis_kcal_per_mol": 99.1}
{"bond": "C-H", "radicals_formed": "CCC1CC(F)[CH]CC1F + hydrogen atom ([H])", "enthalpy_of_homolysis_kcal_per_mol": 100.8}
{"bond": "C-H", "radicals_formed": "CCC1CC(F)C[CH]C1F + hydrogen atom ([H])", "enthalpy_of_homolysis_kcal_per_mol": 100.7}
{"bond": "C-H", "radicals_formed": "CCC1CC(F)CC[C]1F + hydrogen atom ([H])", "enthalpy_of_homolysis_kcal_per_mol": 99.3}

## CCC1CC(N(C)C)CCC1N(C)C

{"bond": "C-C", "radicals_formed": "methyl radical ([CH3]) + [CH2]C1CC(N(C)C)CCC1N(C)C", "enthalpy_of_homolysis_kcal_per_mol": 89.3}
{"bond": "C-C", "radicals_formed": "ethyl radical ([CH2]C) + CN(C)C1[CH]CC(N(C)C)CC1", "enthalpy_of_homolysis_kcal_per_mol": 87.2}
{"bond": "C-N", "radicals_formed": "CCC1C[CH]CCC1N(C)C + C[N]C", "enthalpy_of_homolysis_kcal_per_mol": 77.6}
{"bond": "C-N", "radicals_formed": "CCC1CC([N]C)CCC1N(C)C + methyl radical ([CH3])", "enthalpy_of_homolysis_kcal_per_mol": 76.4}
{"bond": "C-N", "radicals_formed": "CCC1[CH]CCC(N(C)C)C1 + C[N]C", "enthalpy_of_homolysis_kcal_per_mol": 77.0}
{"bond": "C-N", "radicals_formed": "CCC1CC(N(C)C)CCC1[N]C + methyl radical ([CH3])", "enthalpy_of_homolysis_kcal_per_mol": 75.8}
{"bond": "C-H", "radicals_formed": "[CH2]CC1CC(N(C)C)CCC1N(C)C + hydrogen atom ([H])", "enthalpy_of_homolysis_kcal_per_mol": 100.9}
{"bond": "C-H", "radicals_formed": "C[CH]C1CC(N(C)C)CCC1N(C)C + hydrogen atom ([H])", "enthalpy_of_homolysis_kcal_per_mol": 98.6}
{"bond": "C-H", "radicals_formed": "CC[C]1CC(N(C)C)CCC1N(C)C + hydrogen atom ([H])", "enthalpy_of_homolysis_kcal_per_mol": 96.3}
{"bond": "C-H", "radicals_formed": "CCC1[CH]C(N(C)C)CCC1N(C)C + hydrogen atom ([H])", "enthalpy_of_homolysis_kcal_per_mol": 98.4}
{"bond": "C-H", "radicals_formed": "CCC1C[C](N(C)C)CCC1N(C)C + hydrogen atom ([H])", "enthalpy_of_homolysis_kcal_per_mol": 93.0}
{"bond": "C-H", "radicals_formed": "[CH2]N(C)C1CCC(N(C)C)C(CC)C1 + hydrogen atom ([H])", "enthalpy_of_homolysis_kcal_per_mol": 91.0}
{"bond": "C-H", "radicals_formed": "CCC1CC(N(C)C)[CH]CC1N(C)C + hydrogen atom ([H])", "enthalpy_of_homolysis_kcal_per_mol": 99.0}
{"bond": "C-H", "radicals_formed": "CCC1CC(N(C)C)C[CH]C1N(C)C + hydrogen atom ([H])", "enthalpy_of_homolysis_kcal_per_mol": 98.7}
{"bond": "C-H", "radicals_formed": "CCC1CC(N(C)C)CC[C]1N(C)C + hydrogen atom ([H])", "enthalpy_of_homolysis_kcal_per_mol": 93.1}
{"bond": "C-H", "radicals_formed": "[CH2]N(C)C1CCC(N(C)C)CC1CC + hydrogen atom ([H])", "enthalpy_of_homolysis_kcal_per_mol": 93.8}